**Geometry, computed (gas phase, Å, at the energy minimum)**

28
C10H16O2
H -0.114 -1.843 -1.020
H -2.282 -1.177 3.235
C -1.408 0.345 0.228
O -1.961 -1.901 0.859
C -1.781 -0.391 2.680
H 2.447 -1.024 -0.467
O 3.097 1.929 -0.031
C 1.877 -0.091 -0.550
H -1.528 0.722 -1.870
H 0.779 0.820 -2.180
H -0.764 -0.283 3.059
H 1.656 -0.626 -2.614
H -0.521 -1.404 -2.660
H -2.361 -0.732 -1.345
H 0.103 1.856 -0.080
H 3.489 0.892 -1.703
C -0.106 1.056 0.633
C 1.032 -0.187 -1.832
C 1.097 0.116 0.745
H 1.791 0.509 1.487
H -2.286 0.562 2.829
H -0.261 1.550 1.592
C -1.448 -0.150 -1.215
C 2.904 0.992 -0.769
H 0.765 -0.859 1.110
C -1.736 -0.765 1.217
C -0.261 -0.990 -1.685
H -2.219 1.075 0.349
SMILES: CC(=O)[C@@H]1CCC[C@@H](C=O)CC1

50
C17H26FNO4S
H -1.147 -3.543 1.012
O 2.015 2.713 -3.538
C -0.549 1.224 -4.140
H 2.103 -0.312 -2.491
H -3.213 -1.001 4.369
C -0.598 1.662 -1.685
H 0.132 0.546 3.184
C 1.642 1.967 0.304
H -2.469 -4.249 3.056
H 4.157 2.674 -2.172
C -1.638 -3.556 3.155
C -0.674 0.493 2.449
H 0.267 -4.030 1.974
H -1.499 -1.002 4.787
C 0.617 0.257 -3.944
C 3.724 1.682 -2.248
H 2.019 1.898 1.328
S 1.234 -0.604 0.797
C -0.516 -1.945 2.367
H 0.229 -0.762 -3.857
H 3.702 1.194 -1.276
H 0.199 -1.874 3.194
C -0.636 -3.426 1.967
H -2.223 2.025 -3.015
C 0.499 0.627 -1.482
C -0.385 -0.697 1.521
H -0.160 2.214 -4.367
C 2.353 1.765 -2.864
C -2.025 0.365 3.178
O 2.195 -0.327 1.815
H -0.001 -0.343 -1.442
C -1.918 -2.049 2.962
H -1.107 -3.747 4.087
H 4.346 1.065 -2.901
O 1.396 -1.719 -0.079
H -2.630 -1.965 2.132
H -1.150 0.901 -4.990
H -2.129 1.220 3.846
O 1.646 2.979 -0.354
F -1.414 1.633 -0.546
H -2.828 0.445 2.440
H -1.895 0.322 -2.703
C -1.426 1.292 -2.894
N 1.180 0.753 -0.182
H -0.671 1.421 1.878
H 1.268 0.278 -4.818
C 1.452 0.543 -2.688
C -2.205 -0.951 3.955
H -0.192 2.666 -1.762
H -1.079 -0.721 0.677
SMILES: CC(=O)[C@@H]1CCC[C@@H](F)[C@@H]1N(C=O)S(=O)(=O)[C@@H]1CCC[C@@H]2CC[C@H]21